## Geometry (computed, gas phase, Å, at the energy minimum)

### CN(C)[C@@H]1CC[C@]2(N)C[C@@H]3CCC[C@@H]3[C@@H]2C1, C14H26N2

Rotational constants (GHz): 0.817, 0.382, 0.304

42
C14H26N2
H 2.81 0.09 2.00
H 1.76 -1.90 -0.67
H -2.94 -0.63 -1.23
H -2.70 1.82 0.00
C 1.40 -1.96 -1.70
C 0.78 0.14 0.33
C -1.23 0.71 -1.10
C 0.27 0.37 -1.09
H -2.57 1.35 -2.51
C 0.45 1.26 1.31
H 0.36 -0.79 0.75
H 0.83 1.20 -1.53
H 1.11 1.74 4.56
H -1.24 2.71 -0.36
H 0.90 2.21 0.93
H -1.86 -0.97 0.11
C -1.89 -0.66 -0.94
C -0.72 -2.98 -1.26
N -1.57 1.18 -2.45
H -1.51 0.54 1.77
H 2.82 0.74 3.63
C 2.45 0.91 2.62
H -0.47 1.89 3.83
H 0.84 2.98 3.33
H -1.51 -1.70 -2.79
N 1.00 0.96 2.64
H -0.62 -2.94 -0.17
C 0.34 -0.89 -1.98
H 1.16 -4.13 -1.41
H -1.47 -3.73 -1.49
H -1.34 2.27 2.01
C -1.61 1.74 -0.04
H 2.90 1.84 2.24
H 1.86 -0.01 0.27
C 0.60 1.95 3.63
C -1.06 1.44 1.35
H -1.12 2.08 -2.62
H 2.27 -1.88 -2.35
C 0.65 -3.29 -1.87
H 0.43 -0.55 -3.02
C -1.05 -1.59 -1.81
H 0.53 -3.51 -2.93

### CN(C)[C@@H]1CC[C@]23CCCC[C@@H]2CCC[C@@H]13, C15H27N

Rotational constants (GHz): 0.909, 0.401, 0.327

43
C15H27N
H -0.01 -3.59 2.36
H 1.62 1.53 -1.25
C 0.54 1.64 -1.07
H 0.60 2.57 2.20
H 2.03 -0.87 -1.24
C -0.23 -1.55 0.79
C -1.09 0.80 0.89
H -2.78 -2.47 0.13
C -1.91 -2.98 -0.30
H -1.71 -2.57 -1.29
H 2.34 0.63 0.61
H -0.89 -0.52 2.63
H -1.12 1.61 1.61
H 1.30 4.39 0.81
C 0.03 -0.72 -0.45
H -2.17 -4.03 -0.42
C 0.23 0.69 0.10
C 0.36 3.09 -0.66
C 1.43 3.39 0.40
N -0.72 -2.90 0.53
H 2.40 3.38 -0.11
C -0.09 1.14 -2.37
H -2.21 -0.96 1.57
H 0.47 3.76 -1.51
H -0.94 -0.67 -0.94
C -1.18 -0.59 1.58
H 1.30 0.28 1.98
H -1.74 -3.23 2.38
C 1.40 0.90 1.09
C 0.61 -0.19 -2.77
H -1.14 -4.68 1.55
H 0.04 1.87 -3.16
H 2.34 2.53 2.15
H -0.05 -0.76 -3.43
H -1.17 0.99 -2.25
H -1.92 0.94 0.19
H 1.50 0.05 -3.36
H 0.69 -1.69 1.36
C 1.45 2.37 1.54
C 1.00 -1.07 -1.56
C -0.92 -3.63 1.77
H 0.95 -2.13 -1.82
H -0.65 3.25 -0.25

### CN(C)[C@@H]1CC[C@H]2[C@@H](CN1)COC[C@H]2B(O)O, C11H23BN2O3

Rotational constants (GHz): 0.832, 0.356, 0.313

40
C11H23BN2O3
H -0.19 0.42 -4.47
H 2.35 -0.52 0.39
H 1.63 0.96 -1.17
H -2.14 -0.29 -1.92
B 0.59 1.25 1.95
C -0.24 -0.05 2.34
H -0.85 2.06 -4.43
H -1.24 -1.79 1.63
C 1.34 -2.38 1.73
H 2.31 0.45 2.32
C 0.53 -0.90 3.35
C -0.02 0.07 -1.87
O -0.08 2.40 1.65
C -1.57 -0.27 0.15
C 0.57 -1.71 0.59
H -1.16 0.29 2.81
H -1.22 -1.69 -1.44
C -1.02 2.31 -1.85
H 0.54 3.12 1.50
O 1.95 1.31 2.08
H 0.73 -3.18 2.17
H -0.60 2.45 -0.86
H -0.98 3.26 -2.39
H -2.60 -0.54 0.38
C 1.53 -0.85 -0.24
H 2.27 -2.82 1.37
C -0.65 -0.98 1.17
H -0.09 -1.72 3.73
H -2.08 2.03 -1.75
H 0.88 -0.31 4.19
H -1.84 0.71 -3.87
N -0.24 1.33 -2.59
C -1.29 -0.60 -1.31
H -1.49 0.80 0.29
C -0.81 1.11 -3.90
H 0.42 -0.60 -2.62
O 1.70 -1.45 2.74
H 1.97 -1.49 -1.03
N 0.91 0.34 -0.79
H 0.19 -2.52 -0.04

### CN(C)[C@@H]1CC[C@@H]2[C@@H](Cc3ccccc3)NCN[C@@H]2C1, C17H27N3

Rotational constants (GHz): 0.601, 0.181, 0.161

47
C17H27N3
H 0.77 -2.48 1.85
H -2.65 -1.68 -1.47
H -0.47 -4.03 0.30
H 0.48 -1.45 -0.99
H -1.59 -0.38 0.01
H -1.16 -4.51 -3.10
H 0.02 -0.40 2.55
H 0.29 -3.60 -2.66
C 2.68 -0.07 0.57
H 1.82 6.06 0.62
C 1.09 5.34 0.27
H 0.33 0.74 -0.25
H 1.38 -2.91 -0.61
N 2.33 -1.28 1.31
H -1.16 -1.51 -2.42
H -0.18 -5.02 -1.72
C -0.73 -3.05 -0.12
C 0.48 0.80 0.84
H -2.16 -0.41 1.67
H 1.40 4.01 1.93
H -2.71 -2.56 0.57
C -0.78 3.49 -0.60
C -0.57 -4.16 -2.26
C -0.33 1.98 1.36
H 3.74 0.13 0.73
C -0.00 -0.52 1.46
H 0.58 6.47 -1.48
H 2.08 1.17 2.03
C -0.54 4.64 -1.34
H -2.46 -2.57 -2.98
H -1.39 1.74 1.32
H 2.52 -0.16 -0.51
C 0.40 5.57 -0.91
C -0.08 3.25 0.59
C -1.43 -0.85 0.99
C 0.85 4.19 1.01
N -1.41 -3.37 -1.38
C 0.58 -2.26 -0.25
H -0.08 2.13 2.41
N 1.90 1.05 1.03
C 0.95 -1.69 1.12
H 2.95 -2.04 1.06
H -1.09 4.81 -2.26
C -1.94 -2.22 -2.09
C -1.68 -2.35 0.87
H -1.56 -2.81 1.86
H -1.51 2.77 -0.94

### CN(C)[C@@H]1CC[C@@H]2[C@H](C1)NCN[C@@H]2Cc1ccccc1, C17H27N3

Rotational constants (GHz): 1.070, 0.137, 0.132

47
C17H27N3
C 1.32 -0.82 0.41
H -0.05 -2.92 -0.41
C -1.16 -0.65 0.40
C 0.27 1.41 -0.11
N -1.12 -1.17 -0.96
H -2.43 0.99 -0.13
H -3.53 -1.47 2.44
H 1.65 3.00 -0.45
H 2.78 0.96 -1.26
C -4.41 -0.63 -0.71
H -0.03 -2.50 -2.14
N 1.27 -1.43 -0.92
N 4.07 1.85 0.14
H 1.27 -1.65 1.12
C -2.42 0.19 0.61
C -5.54 -1.43 -0.85
H 0.15 1.20 -1.17
H 5.21 0.64 -1.21
H -1.99 -1.65 -1.17
H -5.53 -2.90 2.20
H -6.10 -1.41 -1.78
H 3.50 3.83 -0.26
H 1.38 -0.72 -1.63
H -2.38 0.65 1.60
C 4.23 3.09 -0.59
C -3.67 -0.63 0.47
C -4.09 -1.46 1.51
C -5.95 -2.25 0.19
H -1.20 -1.49 1.13
C 2.66 -0.11 0.62
H 4.13 2.96 -1.68
H 1.69 2.38 1.20
C 1.61 2.09 0.15
C 0.13 0.11 0.69
H -6.82 -2.88 0.09
H 6.13 1.56 0.01
H 3.44 -0.82 0.35
H -0.53 2.10 0.16
H 2.78 0.13 1.67
C 2.80 1.19 -0.17
C -5.22 -2.26 1.38
H -4.10 0.02 -1.53
H 0.14 0.36 1.75
C 5.21 0.99 -0.16
C 0.00 -2.09 -1.13
H 5.23 0.12 0.49
H 5.22 3.50 -0.39

### CN(C)[C@@H]1CC[C@@H]2[C@H](Cc3ccccc3)NCN[C@@H]2C1, C17H27N3

Rotational constants (GHz): 0.611, 0.205, 0.176

47
C17H27N3
H 2.38 -0.60 0.40
H 0.75 1.22 4.05
H 1.31 -2.46 -4.13
C -0.27 0.89 3.95
H -0.23 -0.25 5.76
H 2.89 2.55 -1.29
C -1.02 1.31 2.84
H 0.16 -0.55 1.21
C -2.15 -0.37 4.79
C 1.60 -0.39 -0.35
C -2.34 0.88 2.74
H 2.19 -1.07 -3.47
C -2.90 0.05 3.71
H 1.54 1.28 1.78
H -0.95 -0.69 -4.95
H -1.16 2.49 1.07
H -1.25 -1.88 -0.21
C 0.01 -1.72 -1.92
C 0.75 1.50 1.05
C 1.29 -1.70 -1.07
H -3.93 -0.27 3.61
H -0.19 -2.78 -2.16
C 2.47 1.85 -0.57
C -0.83 0.06 4.91
C -0.40 2.18 1.79
H 2.16 -2.03 -1.64
H 2.87 0.28 -1.81
H -1.96 -0.77 -3.52
H 1.14 -2.45 -0.29
C -0.83 0.20 -0.53
H -1.70 0.58 0.01
C -1.13 -1.20 -1.05
C 1.27 -1.37 -3.96
C -1.08 -1.19 -3.99
H -0.64 0.87 -1.37
H 3.24 1.65 0.20
H 0.66 2.70 -0.59
H -1.27 -2.26 -4.19
N 0.11 -0.98 -3.18
H -2.07 -1.21 -1.60
H -2.58 -1.01 5.54
C 0.38 0.16 0.40
N 2.08 0.64 -1.28
H 1.23 -0.88 -4.93
H -2.94 1.20 1.90
N 1.35 2.45 0.11
H 0.00 3.09 2.23